Geometry (calculated, gas phase, Å, at the energy minimum):

CC(C)(C)C/C=C\C(=O)CC=O, C10H16O2:

28
CC(C)(C)C/C=C\C(=O)CC=O C10H16O2
O 0.63 0.98 -1.89
H 3.37 2.38 -0.97
H -3.65 0.05 0.90
H -0.52 -1.46 2.35
C -1.63 -0.70 0.63
H 2.46 1.04 0.84
C 0.40 0.79 1.07
H -2.04 -0.65 2.76
H 0.16 -1.70 -0.09
C 3.77 0.50 -1.88
H 0.55 0.66 2.14
H -3.17 -0.14 -0.79
H -2.06 -2.26 2.05
H 3.45 -0.19 -2.67
C -0.89 -1.60 -0.36
O 4.76 0.26 -1.22
C -3.09 -0.58 0.21
H -3.56 -1.56 0.19
H 2.69 2.18 -2.63
H -1.62 1.34 1.29
H -0.94 -1.19 -1.37
C -1.55 -1.30 2.03
H -1.11 1.13 -0.39
H -1.33 -2.59 -0.36
C -1.02 0.73 0.61
C 1.54 1.21 -1.13
C 2.88 1.70 -1.67
C 1.50 0.99 0.33

Rotational constants (GHz): 1.955, 0.408, 0.398

CCO[C@@H](C)c1cnc(C(=O)N[C@H]2CCN2)cc1C, C14H21N3O2:

40
CCO[C@@H](C)c1cnc(C(=O)N[C@H]2CCN2)cc1C C14H21N3O2
C 0.23 1.86 0.44
H -1.64 0.90 0.87
O 2.59 -2.36 -0.75
O -1.67 3.36 0.50
H 3.52 2.39 -0.37
H 0.36 -7.00 -0.90
H -0.49 4.51 2.51
H -1.55 2.53 -1.40
C -0.61 0.75 0.57
N 0.50 -3.03 -0.15
H 2.22 3.45 -0.92
C 1.03 -0.70 -0.07
N -0.24 -0.50 0.32
C -1.93 3.43 -0.90
H -0.39 -5.07 1.36
H -0.73 2.78 2.84
H -1.29 -6.73 -0.28
H 0.26 3.98 0.22
C 1.94 0.33 -0.22
H 2.95 0.09 -0.55
C 2.53 2.77 -0.12
C 0.67 -4.42 -0.43
H 1.67 -4.54 -0.84
H 1.18 -5.90 1.19
C -0.32 -6.26 -0.48
H -0.41 -2.68 0.12
H 2.62 3.36 0.79
H -3.93 2.68 -0.68
H -3.80 4.43 -0.59
C -0.29 3.23 0.79
H -1.41 4.30 -1.32
C 0.34 -5.46 0.65
C 1.55 1.64 0.04
C 1.46 -2.11 -0.36
C -0.14 3.50 2.28
N -0.41 -5.01 -1.26
H -0.19 -5.08 -2.25
C -3.42 3.55 -1.09
H 0.90 3.41 2.58
H -3.66 3.61 -2.15

Rotational constants (GHz): 0.684, 0.158, 0.140

C[Si](C)(C)[C@@]1(F)CC[C@](C#CC#N)(OC(F)(F)F)CCO1, C13H17F4NO2Si:

38
C[Si](C)(C)[C@@]1(F)CC[C@](C#CC#N)(OC(F)(F)F)CCO1 C13H17F4NO2Si
C -1.69 -3.02 -2.53
C -1.41 -0.23 1.53
C -0.13 1.20 -0.54
H 0.52 -0.81 -1.05
C -0.30 -0.13 -1.27
F -4.31 -1.39 -1.24
F -4.66 0.66 -1.80
H 4.13 -0.45 0.14
C -1.61 -0.86 -0.95
Si 2.38 1.06 0.99
H 2.33 1.70 3.37
H 0.51 1.85 -1.14
O -2.64 0.09 -1.33
H 2.82 2.76 -0.78
H -0.30 0.05 -2.35
C 2.79 0.90 2.79
C -1.72 -1.31 0.51
H 2.55 3.52 0.79
C -1.71 -4.14 -3.33
H 3.87 0.94 2.95
F -4.22 0.16 0.24
H 2.43 -0.05 3.19
C 3.01 2.67 0.29
H -2.71 -1.73 0.69
F 0.06 2.28 1.52
C -3.93 -0.13 -1.04
C 0.47 1.09 0.85
N -1.72 -5.08 -4.01
H 2.85 -0.29 -1.05
H -1.95 0.69 1.35
O -0.00 0.01 1.58
C -1.69 -2.04 -1.82
H 2.62 -1.33 0.36
H -1.09 1.72 -0.48
C 3.05 -0.39 0.01
H -1.69 -0.59 2.52
H 4.09 2.74 0.43
H -1.00 -2.12 0.65

Rotational constants (GHz): 0.411, 0.169, 0.137

C[C@@H]([C@@H]1CSCC[C@H]2NCNC[C@H]12)[C@H]1NCC[C@H]2NCS[C@@H]12, C16H30N4S2:

52
C[C@@H]([C@@H]1CSCC[C@H]2NCNC[C@H]12)[C@H]1NCC[C@H]2NCS[C@@H]12 C16H30N4S2
H 3.39 2.64 3.05
C -2.43 1.32 -1.22
C 1.57 -0.48 1.57
H 0.07 -0.86 -0.29
H 0.07 0.43 -2.97
C 1.06 -1.63 3.89
N 2.41 -1.83 3.40
H 1.45 2.60 -1.11
S 0.08 -0.78 2.58
H 2.27 0.71 4.09
H -4.37 1.95 -1.30
C 0.29 1.21 0.10
H -2.09 -0.37 -0.01
H -5.34 0.01 -2.21
H -2.26 -3.12 -2.22
S 1.18 -1.67 -2.55
C 1.59 0.87 0.85
H -0.68 -2.28 -3.93
H 3.99 1.61 1.75
H 0.60 -2.58 4.15
C -0.17 0.06 -0.81
H -0.28 2.67 -1.43
H -3.92 -1.53 -1.17
C -1.50 -2.38 -1.95
C -0.35 -2.55 -2.93
H -0.03 -3.60 -2.97
H 2.42 -2.68 2.84
H 0.36 3.39 0.03
C 2.75 -0.70 2.54
C -1.71 -0.00 -0.97
H 3.99 0.36 3.91
H 3.63 -0.97 1.95
H 1.54 0.56 -2.05
N -3.62 -1.15 -2.06
C 0.46 2.54 -0.64
H 1.89 2.83 1.31
H 1.07 -0.99 4.77
H 2.40 0.78 0.10
H 1.62 -1.26 0.81
N 1.89 1.94 1.80
H -1.91 -0.58 -3.02
C 3.07 0.53 3.37
H -1.18 -2.60 -0.93
H -2.10 1.73 -2.19
C 3.17 1.75 2.47
H -3.98 0.50 -3.24
C -2.16 -1.00 -2.04
N -3.87 1.08 -1.19
H -0.47 1.34 0.88
C -4.26 0.14 -2.24
C 0.61 -0.00 -2.13
H -2.19 2.05 -0.45

Rotational constants (GHz): 0.377, 0.154, 0.147

C[C@@H]([C@H]1CSCC[C@@H]2NCNC[C@H]12)[C@@H]1NCC[C@@H]2NCS[C@H]12, C16H30N4S2:

52
C[C@@H]([C@H]1CSCC[C@@H]2NCNC[C@H]12)[C@@H]1NCC[C@@H]2NCS[C@H]12 C16H30N4S2
H -2.87 0.59 2.54
H -4.33 1.20 1.76
H -0.58 2.63 2.37
N -3.23 3.31 0.56
C 0.82 0.92 0.47
S -0.63 3.72 0.23
C 0.90 -0.35 -2.31
H 0.91 1.48 -0.46
C 0.74 -1.21 -1.05
H 2.79 1.45 1.19
H 1.58 2.68 1.52
C 2.92 -1.48 -2.92
C 1.32 -3.66 -0.34
C -1.07 2.41 1.42
H -0.83 -3.63 -0.38
H 0.45 0.63 -2.19
C 1.41 -2.55 -1.38
H -2.40 5.14 1.09
N -1.56 0.57 -0.13
H -1.59 1.31 -0.83
H 1.63 1.21 2.49
C -2.90 0.30 0.39
H 0.36 -0.84 -3.12
H 2.42 -1.96 -3.78
H 1.14 -0.79 2.37
H -3.62 0.49 -0.40
H 1.48 -4.62 -0.85
H -2.81 3.02 2.55
H 2.80 0.34 -2.06
H 3.28 -3.19 -1.88
C 1.18 -1.41 1.47
H 3.97 -1.34 -3.16
H -0.32 -1.37 -0.89
H -0.15 -4.69 0.85
N 2.28 -0.19 -2.75
H 2.06 -2.03 1.59
C -2.62 2.50 1.61
H -2.56 4.89 -0.66
C -0.64 1.01 0.92
H 0.86 -2.92 -2.27
H 2.12 -3.57 0.39
S -0.29 -2.45 1.63
N 2.81 -2.31 -1.72
H -2.97 -0.77 0.63
H 2.39 -0.43 0.05
C -0.03 -3.73 0.35
H -3.32 2.75 -0.28
C -3.25 1.11 1.65
C 1.31 -0.53 0.21
C 1.75 1.60 1.48
C -2.34 4.41 0.29
H -0.78 0.33 1.76

Rotational constants (GHz): 0.418, 0.170, 0.144

C/C(=N\O)c1ccc(C#N)cc1, C9H8N2O:

20
C/C(=N\O)c1ccc(C#N)cc1 C9H8N2O
H 1.85 -2.58 -1.00
C 2.49 -0.81 0.02
C 1.54 -1.65 -0.57
C -0.20 -0.05 -0.04
N 4.98 -1.51 0.07
H 2.84 1.04 1.05
N -2.46 -0.55 -0.39
H -0.53 -1.90 -1.05
C -1.62 0.37 -0.06
H -3.03 1.97 0.01
H 0.47 1.72 0.99
O -3.77 -0.09 -0.39
C 0.21 -1.26 -0.60
C -2.00 1.77 0.29
C 3.87 -1.20 0.05
H -4.26 -0.88 -0.66
H -1.89 1.93 1.36
H -1.34 2.48 -0.22
C 2.10 0.40 0.59
C 0.76 0.78 0.55

Rotational constants (GHz): 3.272, 0.435, 0.386